# Calculated geometry and vibrations of CO[C@H]1CN[C@H](/N=C\[C@](F)(Cl)N(c2nnsn2)c2nnns2)O1, C8H9ClFN9O2S2 (gas phase, Å, at the energy minimum)

32
CO[C@H]1CN[C@H](/N=C\[C@](F)(Cl)N(c2nnsn2)c2nnns2)O1
H -2.189 1.186 -1.236
H 1.393 1.162 -0.003
C -0.706 -1.269 1.506
N 0.120 1.508 3.637
C 1.388 0.370 -0.747
H -2.699 1.929 -2.772
N -2.302 -2.809 0.644
H 1.699 1.796 -2.108
N 2.088 -0.837 -0.334
N -0.632 2.455 4.088
C 1.245 0.020 -2.980
C -2.201 1.075 -2.321
C 1.519 -0.462 2.073
F 2.109 0.758 2.106
H 2.578 -2.162 1.122
H -2.742 0.161 -2.581
Cl 1.954 -1.308 3.572
N -0.203 -2.458 1.296
H -0.704 -0.990 -2.637
N 0.088 -0.242 1.982
S -2.362 -1.193 1.100
H 1.695 -0.969 -3.027
H 1.264 0.491 -3.957
C -0.509 0.841 2.617
C 2.090 -1.230 0.866
N -1.136 -3.301 0.795
S -2.065 2.472 3.264
C -0.163 -0.068 -2.411
N -1.716 1.239 2.276
N 1.954 0.824 -1.981
O -0.885 1.042 -2.845
O 0.033 -0.032 -1.003

Vibrational wavenumbers, cm⁻¹: 16, 32, 38, 58, 65, 77, 86, 94, 107, 119, 139, 152, 180, 204, 242, 262, 271, 285, 313, 329, 348, 371, 391, 421, 457, 466, 488, 548, 570, 584, 612, 632, 641, 659, 665, 724, 747, 767, 800, 808, 843, 862, 880, 887, 896, 917, 941, 947, 964, 975, 998, 1032, 1039, 1040, 1098, 1126, 1147, 1150, 1179, 1185, 1186, 1225, 1233, 1256, 1286, 1310, 1334, 1346, 1356, 1389, 1398, 1399, 1424, 1479, 1482, 1491, 1498, 1502, 1520, 1528, 1708, 3012, 3054, 3085, 3097, 3122, 3149, 3168, 3177, 3527
Zero-point energy: 132.4 kcal/mol
Entropy at 298.15 K (vibrations below 60 cm^-1 counted as 60): 631.2 J/(mol K)
Rotational constants (GHz): 0.264, 0.192, 0.175